**Proton affinities (computed, gas phase, 298.15 K, machine-learned potential, ±0.5 kcal/mol)**

NC(Br)C(=O)OCCc1ccccc1

ion formed: atom | proton affinity (kcal/mol)
[NH3+]C(Br)C(=O)OCCc1ccccc1: N | 212.2
NC(Br)C(=[OH+])OCCc1ccccc1: O | 204.2

NC(Br)C(=O)OCF

[NH3+]C(Br)C(=O)OCF: N | 200.9
NC(Br)C(=[OH+])OCF: O | 191.2

NC(Br)C(=O)OCO

[NH3+]C(Br)C(=O)OCO: N | 202.7
NC(Br)C(=[OH+])OCO: O | 195.7

NC(Br)C(=O)OCS

[NH3+]C(Br)C(=O)OCS: N | 203.7
NC(Br)C(=[OH+])OCS: O | 196.4
NC(Br)C(=O)OC[SH2+]: S | 185.9

NC(C(=O)O)C(=O)OCC(=O)O

[NH3+]C(C(=O)O)C(=O)OCC(=O)O: N | 217.7
NC(C(=O)OCC(=O)O)C(O)=[OH+]: O | 209.3
NC(C(=O)O)C(=[OH+])OCC(=O)O: O | 201.7

NC(C(=O)O)C(=O)OCC1CC1

[NH3+]C(C(=O)O)C(=O)OCC1CC1: N | 218.3
NC(C(=O)O)C(=[OH+])OCC1CC1: O | 208.9
NC(C(=O)OCC1CC1)C(O)=[OH+]: O | 207.3

NC(C(=O)O)C(=O)OCCc1ccccc1

[NH3+]C(C(=O)O)C(=O)OCCc1ccccc1: N | 222.3
NC(C(=O)O)C(=[OH+])OCCc1ccccc1: O | 212.0
NC(C(=O)OCCc1ccccc1)C(O)=[OH+]: O | 207.8

NC(C(=O)O)C(=O)OCCl

[NH3+]C(C(=O)O)C(=O)OCCl: N | 213.9
NC(C(=O)OCCl)C(O)=[OH+]: O | 202.0
NC(C(=O)O)C(=[OH+])OCCl: O | 198.4

NC(C(=O)O)C(=O)OCO

[NH3+]C(C(=O)O)C(=O)OCO: N | 214.3
NC(C(=O)O)C(=[OH+])OCO: O | 203.4
NC(C(=O)OCO)C(O)=[OH+]: O | 202.7

NC(C(=O)O)C(=O)OCS

[NH3+]C(C(=O)O)C(=O)OCS: N | 215.9
NC(C(=O)OCS)C(O)=[OH+]: O | 204.4
NC(C(=O)O)C(=[OH+])OCS: O | 202.3
NC(C(=O)O)C(=O)OC[SH2+]: S | 190.5

NC(C(=O)O)C(=O)OCc1ccccc1

[NH3+]C(C(=O)O)C(=O)OCc1ccccc1: N | 218.7
NC(C(=O)O)C(=[OH+])OCc1ccccc1: O | 209.2
NC(C(=O)OCc1ccccc1)C(O)=[OH+]: O | 207.5

NC(C(=O)OCC(=O)O)C1CC1

[NH3+]C(C(=O)OCC(=O)O)C1CC1: N | 223.4
NC(C(=[OH+])OCC(=O)O)C1CC1: O | 210.3